Computed tautomers (isolated molecules, 298.15 K, ±0.4 kcal/mol):

tautomer A: tautomer B | ΔH (A to B) (kcal/mol) | ΔG (A to B) (kcal/mol)
C=NCOC(C)=O: C=NCOC(=C)O | 24.7 | 25.9
C=NC[N+](=O)[O-]: C=NC=[N+]([O-])O | 6.3 | 7.4
CC#CC=NCC(C)=O: C=C(O)CN=CC#CC | 9.9 | 10.6
CC#CC=NCC(C)=O: CC#CC=NC=C(C)O | -0.5 | 0.2
CC(=O)C=NCC1CCC1: C=C(O)C=NCC1CCC1 | 5.4 | 6.4
CC(=O)C=NCOC(C)=O: C=C(O)C=NCOC(C)=O | 4.9 | 5.8
CC(=O)C=NCOC(C)=O: C=C(O)OCN=CC(C)=O | 25.0 | 26.0
CC(=O)C=NCOC(C)=O: C=C(O)C=NCOC(=C)O | 29.6 | 31.6
CC(=O)C=NCS: C=C(O)C=NCS | 4.9 | 5.9